Conformers of CSC=C=CC#N, computed (gas phase, atoms numbered as in the SMILES, hydrogens last, machine-learned potential, ±0.4 kJ/mol)

conformer: shape; relative energy (kJ/mol)
1: C1-S2-C3-C4 2°; 0.00
2: C1-S2-C3-C4 -144°; 10.66